Calculated reaction enthalpies from bond strengths (gas phase, 298.15 K, bond dissociation enthalpies in kJ/mol, machine-learned potential, ±2 kJ/mol)

CC(=O)CC=CC=O + ClCl → CC(=O)CC=CCl + O=CCl
Broken: C-C in CC(=O)CC=CC=O 409, Cl-Cl in ClCl 242
Formed: C-Cl in CC(=O)CC=CCl 402, C-Cl in O=CCl 347
ΔH = 651 - 749 = -98 kJ/mol

CC(=O)NCC=CO + C → CC + O=CNCC=CO
Broken: C-C in CC(=O)NCC=CO 382, C-H in C 438
Formed: C-C in CC 377, C-H in O=CNCC=CO 382
ΔH = 820 - 759 = 61 kJ/mol